**Heats of reaction (calculated, gas phase, 298.15 K, ±0.6 to 1.3 kcal/mol)**

reaction: ΔH (kcal/mol); Gibbs energy of reaction (kcal/mol)
CCC(C)(C)CC(C#Cc1cncnn1)COc1nnoc1O + [H][H] -> CCC(C)(C)CC(C=Cc1cncnn1)COc1nnoc1O: -42.0; -32.6
CCC(C)(C)CC(C#Cc1cncnn1)COc1nnoc1O + C -> CC(C#Cc1cncnn1)COc1nnoc1O + CCC(C)(C)C: 0.5; -3.1
CCC(C)(C)CC(C#Cc1cncnn1)COc1nnoc1O + ClCl -> CCC(C)(C)CC(Cl)(C#Cc1cncnn1)COc1nnoc1O + Cl: -19.7; -19.3
CCC(C)(C)CC(C#Cc1cncnn1)COc1nnoc1O + O[N+](=O)[O-] -> CCC(C)(C)CC(C#Cc1cnc([N+](=O)[O-])nn1)COc1nnoc1O + O: -16.1; -15.7
CCC(C)(C)CC(C#Cc1cncnn1)COc1nnoc1O + ClCl -> CCC(C)(CCl)CC(C#Cc1cncnn1)COc1nnoc1O + Cl: -23.5; -23.9
CCC(C)(C)CC(C#Cc1cncnn1)COc1nnoc1O + ClCl -> CCC(C)(C)CC(C#Cc1nncnc1Cl)COc1nnoc1O + Cl: -25.4; -25.2
CCC(C)(C)CC(C#Cc1cncnn1)COc1nnoc1O + C -> CCC(C)(C)CC(C)C#Cc1cncnn1 + COc1nnoc1O: 10.6; 5.9
CCC(C)(C)CC(C#Cc1cncnn1)COc1nnoc1O + ClCl -> CCC(C)(C)CC(C#Cc1cnc(Cl)nn1)COc1nnoc1O + Cl: -28.3; -27.8
CCC(C)(C)c1ccccc1F + ClCl -> CC(C)(CCCl)c1ccccc1F + Cl: -28.5; -28.1
CCC(C)(C)c1ccccc1F + C -> CC + CCC(C)c1ccccc1F: 2.4; 0.7
CCC(C)(C)c1ccccc1F + ClCl -> CC(Cl)C(C)(C)c1ccccc1F + Cl: -30.8; -29.9
CCC(C)(C)c1ccccc1F + O[N+](=O)[O-] -> CCC(C)(C)c1cccc([N+](=O)[O-])c1F + O: -23.6; -22.1
CCC(C)(C)c1ccccc1F + O[N+](=O)[O-] -> CCC(C)(C)c1c(F)cccc1[N+](=O)[O-] + O: -20.8; -19.3
CCC(C)(C)c1ccccc1F + C -> CC(C)c1ccccc1F + CCC: 3.0; 0.5
CCC(C)(C)c1ccccc1F + ClCl -> CCC(C)(C)c1cc(Cl)ccc1F + Cl: -29.0; -28.5
CCC(C)(C)c1ccccc1F + ClCl -> CCC(C)(C)c1ccc(Cl)cc1F + Cl: -28.9; -28.4
CCC(C)(C)c1cnnnc1N(C)CC#N + O[N+](=O)[O-] -> CCC(C)(C)c1c(N(C)CC#N)nnnc1[N+](=O)[O-] + O: -18.4; -16.5
CCC(C)(C)c1cnnnc1N(C)CC#N + ClCl -> CCC(C)(CCl)c1cnnnc1N(C)CC#N + Cl: -29.3; -28.6
CCC(C)(C)c1cnnnc1N(C)CC#N + ClCl -> CCC(C)(C)c1cnnnc1N(C)C(Cl)C#N + Cl: -25.6; -24.6
CCC(C)(C)c1cnnnc1N(C)CC#N + C -> CC + CCC(C)c1cnnnc1N(C)CC#N: -0.4; -2.2
CCC(C)(C)c1cnnnc1N(C)CC#N + ClCl -> CCC(C)(C)c1c(Cl)nnnc1N(C)CC#N + Cl: -23.2; -22.3
CCC(C)(C)c1cnnnc1N(C)CC#N + O -> CCC(C)(C)c1cnnnc1N(C)CC(N)=O: -19.8; -8.3
CCC(C)(C)c1cnnnc1N(C)CC#N + C -> CC(C)c1cnnnc1N(C)CC#N + CCC: 0.3; -2.5
CCC(C)(CC(=O)O)c1ccnc(C(C)n2nccn2)c1 + ClCl -> CCC(C)(CC(=O)O)c1ccnc(C(C)n2nccn2)c1Cl + Cl: -19.6; -19.7
CCC(C)(CC(=O)O)c1ccnc(C(C)n2nccn2)c1 + O[N+](=O)[O-] -> CCC(C)(CC(=O)O)c1cc(C(C)n2nccn2)ncc1[N+](=O)[O-] + O: -20.4; -19.6
CCC(C)(CC(=O)O)c1ccnc(C(C)n2nccn2)c1 -> CCC(C)(C)c1ccnc(C(C)n2nccn2)c1 + O=C=O: -6.5; -18.8
CCC(C)(CC(=O)O)c1ccnc(C(C)n2nccn2)c1 + C -> CCC(=O)O + CCC(C)c1ccnc(C(C)n2nccn2)c1: 3.2; -1.7
CCC(C)(CC(=O)O)c1ccnc(C(C)n2nccn2)c1 + O[N+](=O)[O-] -> CCC(C)(CC(=O)O)c1cc(C(C)n2nccn2)nc([N+](=O)[O-])c1 + O: -27.1; -26.6
CCC(C)(CC(=O)O)c1ccnc(C(C)n2nccn2)c1 + CO -> CCC(C)(CC(=O)OC)c1ccnc(C(C)n2nccn2)c1 + O: -3.6; -3.1
CCC(C)(CC(=O)O)c1ccnc(C(C)n2nccn2)c1 + ClCl -> CC(c1cc(C(C)(CCCl)CC(=O)O)ccn1)n1nccn1 + Cl: -26.0; -26.0
CCC(C)(CC(=O)O)c1ccnc(C(C)n2nccn2)c1 + C -> CC + CC(c1cc(C(C)(C)CC(=O)O)ccn1)n1nccn1: 3.6; 1.6
CCC(C)(CS(N)(=O)=O)c1nccnn1 + C -> CC + CCC(CS(N)(=O)=O)c1nccnn1: 1.5; 0.4
CCC(C)(CS(N)(=O)=O)c1nccnn1 + O[N+](=O)[O-] -> CCC(C)(CS(N)(=O)=O)c1nncc([N+](=O)[O-])n1 + O: -25.4; -23.8
CCC(C)(CS(N)(=O)=O)c1nccnn1 + ClCl -> CCC(C)(CS(N)(=O)=O)c1nncc(Cl)n1 + Cl: -30.6; -29.8
CCC(C)(CS(N)(=O)=O)c1nccnn1 + C -> CC(CS(N)(=O)=O)c1nccnn1 + CCC: 2.0; 0.1
CCC(C)(CS(N)(=O)=O)c1nccnn1 + O[N+](=O)[O-] -> CCC(C)(CS(N)(=O)=O)c1ncc([N+](=O)[O-])nn1 + O: -24.2; -22.5
CCC(C)(CS(N)(=O)=O)c1nccnn1 + ClCl -> CCC(C)(c1nccnn1)C(Cl)S(N)(=O)=O + Cl: -24.5; -23.6
CCC(C)(CS(N)(=O)=O)c1nccnn1 + ClCl -> CC(CCCl)(CS(N)(=O)=O)c1nccnn1 + Cl: -27.4; -27.0
CCC(C)(CS(N)(=O)=O)c1nccnn1 + ClCl -> CCC(C)(CS(N)(=O)=O)c1ncc(Cl)nn1 + Cl: -28.5; -27.7
CCC(C)(S)c1nnoc1Br + ClCl -> CC(Cl)C(C)(S)c1nnoc1Br + Cl: -29.9; -28.5
CCC(C)(S)c1nnoc1Br + C -> CC(S)c1nnoc1Br + CCC: 3.9; 1.4
CCC(C)(S)c1nnoc1Br + Cl -> CCC(C)(S)c1nnoc1Cl + Br: 1.1; 1.2
CCC(C)(S)c1nnoc1Br + C -> CC + CCC(S)c1nnoc1Br: 3.2; 1.5
CCC(C)(S)c1nnoc1Br + ClCl -> CCC(S)(CCl)c1nnoc1Br + Cl: -27.7; -26.6
CCC(C)c1nnns1 + C -> CCCC + Cc1nnns1: 4.9; 2.4
CCC(C)c1nnns1 + ClCl -> CC(CCCl)c1nnns1 + Cl: -28.9; -28.1
CCC(C)c1nnns1 + ClCl -> CCC(CCl)c1nnns1 + Cl: -27.6; -27.1
CCC(C)n1ncnn1 + C -> CC + CCCn1ncnn1: 6.0; 4.9
CCC(C)n1ncnn1 + ClCl -> CC(CCCl)n1ncnn1 + Cl: -28.0; -27.3
CCC(C)n1ncnn1 + ClCl -> CCC(CCl)n1ncnn1 + Cl: -26.5; -26.0
CCC(C)n1ncnn1 + ClCl -> CCC(C)n1nnc(Cl)n1 + Cl: -25.4; -24.9
CCC(C)n1ncnn1 + O[N+](=O)[O-] -> CCC(C)n1nnc([N+](=O)[O-])n1 + O: -19.3; -18.0